## Conformers of N#C[C@@H]1CC[C@H]1c1ccccc1, computed (isolated molecules, atoms numbered as in the SMILES, hydrogens last, machine-learned potential, ±0.4 kJ/mol)

conformer  shape             energy above the lowest (kJ/mol)
1          C5-C6-C7-C8 156°  0.00
2          C5-C6-C7-C8 24°   8.80